Computed bond dissociation enthalpies (gas phase, 298.15 K, machine-learned potential, ±0.5 kcal/mol):

C#Cc1cccc(CN)n1:

bond: radicals formed, bond dissociation enthalpy (kcal/mol)
C-C: [C]#C + NCc1ccc[c]n1, 133.0
C-C: C#Cc1ccc[c]n1 + [CH2]N, 92.5
C-N: C#Cc1cccc([CH2])n1 + [NH2], 75.2
C-H: [C]#Cc1cccc(CN)n1 + [H], 132.2
C-H: C#Cc1[c]ccc(CN)n1 + [H], 114.3
C-H: C#Cc1c[c]cc(CN)n1 + [H], 112.1
C-H: C#Cc1cc[c]c(CN)n1 + [H], 113.2
C-H: C#Cc1cccc([CH]N)n1 + [H], 80.6
N-H: C#Cc1cccc(C[NH])n1 + [H], 99.6

c1nnc2c(n1)NCC2:

C-H: [c]1nnc2c(n1)NCC2 + [H], 109.3
N-H: c1nnc2c(n1)[N]CC2 + [H], 95.3
C-H: [CH]1Cc2nncnc2N1 + [H], 91.6
C-H: [CH]1CNc2ncnnc21 + [H], 85.6

c1ccc(C2CCC2)nc1:

C-C: [c]1ccccn1 + [CH]1CCC1, 101.0
C-H: [c]1ccc(C2CCC2)nc1 + [H], 113.5
C-H: [c]1ccnc(C2CCC2)c1 + [H], 111.7
C-H: [c]1cccnc1C1CCC1 + [H], 112.7
C-H: c1ccc([C]2CCC2)nc1 + [H], 87.8
C-H: [CH]1CCC1c1ccccn1 + [H], 101.2
C-H: [CH]1CC(c2ccccn2)C1 + [H], 100.3
C-H: [c]1cccc(C2CCC2)n1 + [H], 106.8

CNc1coc(NC(C)C)n1:

C-N: [CH3] + CC(C)Nc1nc([NH])co1, 66.1
C-N: C[NH] + CC(C)Nc1n[c]co1, 107.5
C-N: CNc1co[c]n1 + CC(C)[NH], 113.3
C-N: CNc1coc([NH])n1 + C[CH]C, 67.2
C-C: C[CH]Nc1nc(NC)co1 + [CH3], 84.0
C-H: [CH2]Nc1coc(NC(C)C)n1 + [H], 92.2
N-H: C[N]c1coc(NC(C)C)n1 + [H], 83.0
C-H: CNc1[c]oc(NC(C)C)n1 + [H], 109.5
N-H: CNc1coc([N]C(C)C)n1 + [H], 83.3
C-H: CNc1coc(N[C](C)C)n1 + [H], 94.2
C-H: [CH2]C(C)Nc1nc(NC)co1 + [H], 102.2